## Torsional profiles (calculated, isolated molecules, the rest relaxed at each angle, atoms numbered as in the SMILES, hydrogens last, machine-learned potential, ±0.4 kJ/mol)

### O=C(O)c1cccs1

O1-C2-C4-C5 angle (degrees): torsional energy (kJ/mol)
0: 0
30: 6
60: 22
90: 33
120: 21
150: 6
180: 0
210: 6
240: 21
270: 33
300: 22
330: 6

### C=C/C=C/c1ccc(Cl)cc1

C3-C4-C5-C6 angle (degrees): torsional energy (kJ/mol)
0: 0
30: 2
60: 10
90: 17
120: 10
150: 2
180: 0
210: 2
240: 10
270: 17
300: 10
330: 2